Geometry (computed, gas phase, Å, at the energy minimum)

26
C12H11FOS
C 3.455 0.763 2.280
O 0.534 1.809 -1.110
C -2.429 -1.601 0.303
C -1.920 0.250 -1.716
C -1.639 -0.482 0.553
H -3.126 -1.036 -2.967
C -2.943 -1.767 -0.968
H 2.892 -1.201 2.976
C 2.821 -0.445 2.210
H 0.948 -0.209 -1.378
C -2.703 -0.863 -1.989
H -1.102 2.575 -0.262
H -0.124 1.604 0.847
H -2.639 -2.334 1.067
H -1.212 -0.341 1.538
H 4.089 1.134 3.067
S 3.131 1.731 0.906
C -1.380 0.452 -0.445
C 2.132 0.519 0.206
H 1.469 -1.450 0.763
C 1.451 0.725 -1.109
H -1.711 0.967 -2.499
F -3.700 -2.847 -1.227
H 2.168 0.967 -1.892
C 2.057 -0.580 1.018
C -0.520 1.659 -0.172
SMILES: Fc1ccc(COCc2cccs2)cc1

18
C6H9NO2
C -2.361 1.421 1.908
H -1.229 -0.345 -0.772
C 1.185 -0.060 0.442
N -2.323 2.230 2.731
C -2.414 0.417 0.844
O 0.996 -0.642 -1.969
H 1.186 -2.080 -0.425
C -1.109 0.336 0.074
O -0.122 -0.129 0.970
H -2.634 -0.553 1.287
H 2.942 0.161 -1.691
H -3.227 0.673 0.166
C 1.418 -1.048 -0.660
H 1.396 0.948 0.068
C 2.395 -0.773 -1.712
H -0.831 1.318 -0.320
H 1.854 -0.275 1.275
H 2.878 -1.599 -2.217
SMILES: N#CCCOC[C@@H]1CO1